Reaction enthalpies from bond strengths (calculated, gas phase, 298.15 K, bond dissociation enthalpies in kcal/mol, from a machine-learned potential, ±0.4 kcal/mol)

CCC(=O)F + water, O → O=C(F)CCO + hydrogen, [H][H]; broken C-H in CCC(=O)F 102.2, O-H in water, O 118.6; formed C-O in O=C(F)CCO 95.7, H-H in hydrogen, [H][H] 104.1; ΔH 220.8 - 199.8 = 21.0 kcal/mol